# Computed tautomeric equilibria (gas phase, 298.15 K, ±0.6 kcal/mol)

tautomer A	tautomer B	ΔH (A to B) (kcal/mol)	ΔG (A to B) (kcal/mol)	B at equilibrium (%)
COC(=O)COc1cccc(F)c1	COC(O)=COc1cccc(F)c1	24.2	24.3	<1
COC(=O)COc1cccc(N(C)C)c1	COC(O)=COc1cccc(N(C)C)c1	24.4	24.4	<1
COC(=O)COc1cccc(N)c1	COC(O)=COc1cccc(N)c1	24.3	24.4	<1